# Conformers of Cc1ccc([C@H](Br)CCC(C)C)cc1, computed (gas phase, atoms numbered as in the SMILES, hydrogens last, ±0.1 kcal/mol)

conformer	shape	ΔE (kcal/mol)
1	C4-C5-C6-Br7 -110°; C5-C6-C8-C9 -59°; C6-C8-C9-C10 -57°; C8-C9-C10-C11 -179°	0.00
2	C4-C5-C6-Br7 -114°; C5-C6-C8-C9 -61°; C6-C8-C9-C10 -175°; C8-C9-C10-C11 -63°	0.04
3	C4-C5-C6-Br7 -116°; C5-C6-C8-C9 -178°; C6-C8-C9-C10 54°; C8-C9-C10-C11 58°	0.21
4	C4-C5-C6-Br7 -107°; C5-C6-C8-C9 -171°; C6-C8-C9-C10 176°; C8-C9-C10-C11 -172°	0.54
5	C4-C5-C6-Br7 77°; C5-C6-C8-C9 -169°; C6-C8-C9-C10 -176°; C8-C9-C10-C11 178°	0.61